A distorted molecule: calculated forces (eV/Å, ±0.009) and positions (Å); atoms in the order of the SMILES, hydrogens last

O=[N+]([O-])c1ccc(CC(O)(O)[SiH3])cc1:

Energy above the relaxed shape: 1.038 eV

Forces:
O1 0.015 0.009 0.008
N2 -0.015 -0.007 -0.035
O3 -0.014 -0.007 -0.004
C4 0.084 0.069 0.024
C5 0.000 0.005 -0.001
C6 -0.073 -0.104 0.048
C7 -0.119 0.125 -0.398
C8 0.060 0.011 0.004
C9 -0.025 -0.007 -0.027
O10 0.014 -0.009 0.018
O11 0.022 0.022 0.013
Si12 -0.018 -0.003 0.003
C13 -2.007 0.105 -3.523
C14 -0.222 -0.032 -0.294
H15 0.004 -0.004 0.010
H16 -0.002 0.013 -0.022
H17 -0.011 -0.018 0.020
H18 -0.015 0.006 0.006
H19 -0.009 0.019 0.006
H20 -0.010 -0.008 -0.019
H21 0.010 0.005 -0.001
H22 0.002 -0.011 -0.002
H23 0.005 0.001 0.005
H24 2.322 -0.177 4.147
H25 0.005 -0.001 0.014

Positions:
O1 -0.184 -3.333 3.775
N2 -0.805 -3.326 2.723
O3 -1.737 -4.070 2.458
C4 -0.404 -2.349 1.702
C5 0.661 -1.500 1.970
C6 1.034 -0.579 1.003
C7 0.356 -0.509 -0.217
C8 0.734 0.520 -1.246
C9 0.090 1.884 -0.970
O10 0.674 2.347 0.241
O11 -1.310 1.790 -0.839
Si12 0.405 3.132 -2.377
C13 -0.711 -1.378 -0.450
C14 -1.100 -2.307 0.507
H15 1.174 -1.569 2.916
H16 1.850 0.101 1.196
H17 0.415 0.186 -2.234
H18 1.816 0.657 -1.266
H19 0.217 3.156 0.488
H20 -1.503 1.114 -0.177
H21 1.855 3.171 -2.638
H22 -0.059 4.454 -1.911
H23 -0.315 2.730 -3.599
H24 -1.396 -1.321 -1.676
H25 -1.919 -2.989 0.340